# Isomers, calculated (isolated molecules, 298.15 K)

## C8H17NOS (±0.5 kcal/mol)

| isomer | relative enthalpy (kcal/mol) |
| --- | --- |
| C[C@@H](C(=O)NCS)C(C)(C)C | 0.0 |
| OCC[C@@H]1CCN[C@@H](S)CC1 | 25.9 |
| CN(C)[C@@]1(CCO)CCCS1 | 28.1 |
| CSN1CCO[C@@H](C(C)C)C1 | 33.4 |

## C10H14FN (±0.5 kcal/mol)

| isomer | relative enthalpy (kcal/mol) |
| --- | --- |
| Nc1ccc(CCCCF)cc1 | 0.0 |
| CC(C)[C@@H](F)Cc1ccncc1 | 1.5 |
| CC(C)CNc1cccc(F)c1 | 3.2 |
| CC(C)(C)c1cccnc1CF | 9.2 |
| C=C[C@H](CC#N)C[C@@H](C=C)CF | 37.6 |

## C16H23F4N3O (±0.3 kcal/mol)

| isomer | relative enthalpy (kcal/mol) |
| --- | --- |
| C[C@@H]1C[C@@H](N)[C@@H]2CN[C@H]3N[C@]32C[C@@]1(F)C(=O)C1(C(F)(F)F)CCC1 | 0.0 |
| C[C@@H]1C[C@@H](N)[C@@H]2CN[C@@H]3N[C@@]32C[C@]1(F)C(=O)C1(C(F)(F)F)CCC1 | 0.1 |
| C[C@@H]1C[C@@H](N)[C@@H]2CN[C@@H]3N[C@@]32C[C@@]1(F)C(=O)C1(C(F)(F)F)CCC1 | 0.2 |

## C15H16O2 (±0.3 kcal/mol)

| isomer | relative enthalpy (kcal/mol) |
| --- | --- |
| CC(=O)O[C@H]1C=C[C@@H](Cc2ccccc2)C=C1 | 0.0 |
| CC(=O)O[C@H]1C=C[C@H](Cc2ccccc2)C=C1 | 0.2 |

## C12H12N2O (±0.7 kcal/mol)

| isomer | relative enthalpy (kcal/mol) |
| --- | --- |
| CN(C)c1ccc2ccc(C=O)cc2n1 | 0.0 |
| N#CCNC(=O)c1cccc(C2CC2)c1 | 15.8 |

## C11H13NO2 (±0.2 kcal/mol)

| isomer | relative enthalpy (kcal/mol) |
| --- | --- |
| CC#CC/N=C(\Cc1ccco1)OC | 0.0 |
| CC#CC/N=C(/Cc1ccco1)OC | 4.1 |

## C13H18F3N5O3 (±0.3 kcal/mol)

| isomer | relative enthalpy (kcal/mol) |
| --- | --- |
| Nc1nnc(CC(=O)[C@@H]2C[C@@H]3NCC[C@H]3C[C@@H](OC(F)(F)F)O2)[nH]1 | 0.0 |
| Nc1nnc(CC(=O)[C@@H]2C[C@@H]3NCC[C@H]3C[C@H](OC(F)(F)F)O2)[nH]1 | 0.7 |
| Nc1nnc(CC(=O)[C@@H]2C[C@@H]3NCC[C@@H]3C[C@H](OC(F)(F)F)O2)[nH]1 | 1.9 |
| Nc1nnc(CC(=O)[C@@H]2C[C@@H]3NCC[C@@H]3C[C@@H](OC(F)(F)F)O2)[nH]1 | 2.1 |

## C16H16N4O2 (±0.3 kcal/mol)

| isomer | relative enthalpy (kcal/mol) |
| --- | --- |
| NN[C@@]1(C=O)C[C@@H]2c3[nH]ncc3[C@@H](C(=O)c3ccccc3)[C@@H]21 | 0.0 |
| NN[C@@]1(C=O)C[C@@H]2c3[nH]ncc3[C@H](C(=O)c3ccccc3)[C@@H]21 | 2.2 |
| NN[C@@]1(C=O)C[C@H]2c3[nH]ncc3[C@@H](C(=O)c3ccccc3)[C@@H]21 | 23.5 |
| NN[C@@]1(C=O)C[C@@H]2c3[nH]ncc3[C@H](C(=O)c3ccccc3)[C@H]21 | 25.1 |